Reaction enthalpies from bond strengths (computed, isolated molecules, 298.15 K, bond dissociation enthalpies in kJ/mol, from a machine-learned potential, ±2 kJ/mol):

Cc1ccc(CC=N)cc1 + [H][H] (hydrogen) → Cc1ccccc1 (toluene) + CC=N; broken C-C in Cc1ccc(CC=N)cc1 388.1, H-H in [H][H] (hydrogen) 435.4; formed C-H in Cc1ccccc1 (toluene) 472.4, C-H in CC=N 381.5; ΔH 823.5 - 853.9 = -30.4 kJ/mol

NC(=O)COC(=O)C(O)O + Cl (hydrogen chloride) → O=C(Cl)C(O)O + NC(=O)CO; broken C-O in NC(=O)COC(=O)C(O)O 420.9, Cl-H in Cl (hydrogen chloride) 431.1; formed C-Cl in O=C(Cl)C(O)O 351.2, O-H in NC(=O)CO 442.2; ΔH 852.0 - 793.4 = 58.6 kJ/mol